# Vibrations (computed, gas phase, harmonic)

## CCOC(=O)OCCc1ccccc1, C11H14O3

Harmonic vibrations (cm^-1): 26, 29, 42, 73, 96, 102, 132, 211, 258, 280, 314, 345, 374, 411, 428, 506, 536, 626, 629, 695, 713, 764, 790, 809, 815, 838, 861, 903, 927, 956, 989, 1006, 1019, 1039, 1050, 1052, 1076, 1114, 1124, 1160, 1173, 1199, 1211, 1232, 1252, 1310, 1325, 1333, 1344, 1345, 1365, 1404, 1424, 1438, 1489, 1494, 1495, 1504, 1508, 1517, 1534, 1633, 1655, 1791, 3051, 3058, 3083, 3088, 3109, 3129, 3134, 3147, 3155, 3169, 3171, 3186, 3196, 3208
Zero-point energy: 616 kJ/mol
Entropy at 298.15 K (vibrations below 60 cm^-1 counted as 60): 490.5 J/(mol K)
Rotational constants (GHz): 2.214, 0.249, 0.238

## CCOC(=O)OCF, C4H7FO3

Harmonic vibrations (cm^-1): 50, 85, 92, 152, 175, 262, 342, 374, 452, 607, 721, 803, 822, 906, 979, 1064, 1090, 1150, 1171, 1191, 1204, 1310, 1317, 1326, 1408, 1439, 1470, 1496, 1509, 1521, 1531, 1824, 3057, 3074, 3110, 3120, 3138, 3148, 3186
Zero-point energy: 309 kJ/mol
Entropy at 298.15 K (vibrations below 60 cm^-1 counted as 60): 385.9 J/(mol K)
Rotational constants (GHz): 6.398, 0.931, 0.883

## CCOC(=O)OCc1ccc(C(F)(F)F)cc1, C11H11F3O3

Harmonic vibrations (cm^-1): 4, 20, 30, 60, 69, 100, 118, 154, 187, 206, 247, 266, 325, 335, 376, 393, 408, 423, 452, 507, 574, 584, 601, 645, 650, 695, 750, 778, 806, 812, 834, 858, 874, 899, 938, 981, 995, 1015, 1036, 1041, 1090, 1122, 1131, 1152, 1178, 1206, 1208, 1211, 1246, 1291, 1312, 1339, 1343, 1358, 1360, 1401, 1417, 1436, 1452, 1495, 1499, 1504, 1517, 1561, 1632, 1671, 1792, 3052, 3089, 3092, 3131, 3136, 3152, 3157, 3185, 3201, 3211, 3216
Zero-point energy: 554 kJ/mol
Entropy at 298.15 K (vibrations below 60 cm^-1 counted as 60): 535.5 J/(mol K)
Rotational constants (GHz): 0.930, 0.199, 0.183